Geometry and vibrations (calculated, gas phase, Å, at the energy minimum)

**CC(=O)Oc1c[nH]c2cc(N(C)C)ccc12, C12H14N2O2**

Harmonic vibrations (cm^-1): 34, 46, 58, 76, 103, 107, 177, 209, 219, 225, 234, 299, 310, 341, 356, 387, 427, 436, 462, 515, 516, 588, 600, 608, 614, 658, 730, 762, 790, 792, 812, 820, 837, 922, 925, 962, 990, 1029, 1070, 1079, 1102, 1107, 1123, 1158, 1171, 1180, 1236, 1252, 1268, 1282, 1307, 1360, 1369, 1394, 1410, 1445, 1448, 1476, 1481, 1488, 1495, 1501, 1506, 1513, 1522, 1553, 1593, 1627, 1679, 1806, 2953, 2968, 3067, 3084, 3092, 3131, 3142, 3158, 3183, 3192, 3210, 3212, 3321, 3696
Zero-point energy: 153.5 kcal/mol
Entropy at 298.15 K (vibrations below 60 cm^-1 counted as 60): 518.0 J/(mol K)
Rotational constants (GHz): 1.618, 0.242, 0.214

30
CC(=O)Oc1c[nH]c2cc(N(C)C)ccc12
C 0.04 0.71 0.41
N 0.62 -2.76 -1.92
H 0.15 -1.80 -3.74
H -0.90 1.28 3.55
H -0.59 -4.24 -0.99
C 0.38 -1.63 -1.11
H 0.69 1.78 -1.35
H -0.74 5.47 0.87
C 0.64 -0.34 -1.65
H 0.76 -4.82 -1.98
C -0.23 1.64 1.46
C -0.03 -2.74 -3.23
C 0.47 0.81 -0.91
C -0.09 5.27 1.72
H 0.94 5.38 1.37
C -0.62 0.94 2.57
H -0.84 -1.14 2.88
H 0.37 -3.54 -3.84
C -0.31 3.88 2.22
C -0.20 -0.57 0.95
O -0.08 2.99 1.23
H -1.12 -2.88 -3.14
H -0.29 5.98 2.52
O -0.65 3.58 3.33
H 1.02 -0.27 -2.66
H 1.08 -4.10 -0.40
C -0.05 -1.74 0.20
H -0.26 -2.70 0.65
C 0.45 -4.04 -1.28
N -0.60 -0.40 2.25

**CC(=O)Oc1c[nH]c2cc(N)ccc12, C10H10N2O2**

Harmonic vibrations (cm^-1): 36, 49, 81, 121, 134, 210, 232, 248, 286, 293, 314, 374, 418, 445, 485, 502, 585, 599, 606, 618, 628, 677, 749, 759, 790, 809, 813, 818, 835, 922, 953, 964, 1029, 1070, 1104, 1104, 1122, 1162, 1204, 1253, 1278, 1288, 1347, 1375, 1387, 1410, 1455, 1481, 1488, 1501, 1557, 1600, 1636, 1662, 1688, 1806, 3067, 3143, 3175, 3176, 3183, 3202, 3320, 3560, 3661, 3700
Zero-point energy: 118.0 kcal/mol
Entropy at 298.15 K (vibrations below 60 cm^-1 counted as 60): 465.1 J/(mol K)
Rotational constants (GHz): 1.957, 0.370, 0.312

24
CC(=O)Oc1c[nH]c2cc(N)ccc12
H 2.81 1.96 4.20
N 0.32 1.41 -1.67
C 1.87 1.61 2.33
C -0.14 -0.18 -0.16
H 2.48 0.24 3.85
C -1.69 -1.69 -1.93
H 1.54 2.68 -0.43
O 1.05 0.70 1.76
O 2.32 2.56 1.76
C 2.10 1.26 3.77
H -3.10 -3.09 -2.32
H -1.27 -0.19 -3.41
H 1.16 1.31 4.31
H -2.84 -2.03 -3.56
C 0.68 0.82 0.44
C -0.72 -1.37 0.29
H -0.58 -1.71 1.30
H 0.36 1.93 -2.52
C -1.48 -2.12 -0.59
C 0.95 1.78 -0.49
C -0.35 0.23 -1.49
N -2.42 -2.52 -2.79
C -1.12 -0.52 -2.39
H -1.93 -3.05 -0.27

**CC(=O)Oc1c[nH]c2cc(O)ccc12, C10H9NO3**

Harmonic vibrations (cm^-1): 38, 53, 80, 122, 136, 213, 232, 298, 301, 302, 320, 386, 423, 450, 488, 501, 586, 599, 607, 627, 635, 747, 757, 797, 803, 809, 818, 846, 922, 945, 968, 1030, 1070, 1104, 1107, 1156, 1174, 1222, 1252, 1277, 1286, 1341, 1374, 1392, 1410, 1457, 1482, 1488, 1496, 1561, 1602, 1642, 1688, 1808, 3066, 3142, 3169, 3183, 3204, 3206, 3322, 3699, 3851
Zero-point energy: 110.2 kcal/mol
Entropy at 298.15 K (vibrations below 60 cm^-1 counted as 60): 460.9 J/(mol K)
Rotational constants (GHz): 1.964, 0.368, 0.311

23
CC(=O)Oc1c[nH]c2cc(O)ccc12
C -0.71 -1.57 -0.98
C -1.38 2.93 -0.51
H 2.77 -4.04 1.72
N -1.57 -0.62 -1.50
C 0.14 -0.94 -0.11
H 3.54 -2.54 1.16
C 0.30 1.57 0.59
C -0.20 0.45 -0.09
H 2.48 -2.49 2.56
H -2.73 1.97 -1.87
O -1.97 4.14 -0.73
C -1.28 0.61 -0.97
O 1.18 -1.40 0.66
C -0.29 2.80 0.37
C 1.48 -2.72 0.68
C -1.89 1.84 -1.20
H -1.53 4.80 -0.19
H -0.77 -2.61 -1.26
H -2.31 -0.82 -2.14
C 2.64 -2.97 1.59
H 0.08 3.68 0.89
O 0.90 -3.55 0.05
H 1.13 1.47 1.27

**CC(=O)Oc1c[nH]c2cc([N+](=O)[O-])ccc12, C10H8N2O4**

Harmonic vibrations (cm^-1): 32, 46, 55, 77, 106, 110, 216, 218, 230, 263, 329, 342, 392, 426, 430, 464, 542, 582, 587, 595, 601, 611, 703, 747, 770, 775, 815, 826, 839, 844, 901, 919, 955, 977, 1030, 1071, 1086, 1108, 1122, 1152, 1251, 1256, 1272, 1318, 1357, 1381, 1398, 1412, 1457, 1481, 1488, 1497, 1529, 1580, 1592, 1644, 1670, 1812, 3067, 3144, 3185, 3208, 3229, 3241, 3317, 3692
Zero-point energy: 109.2 kcal/mol
Entropy at 298.15 K (vibrations below 60 cm^-1 counted as 60): 492.9 J/(mol K)
Rotational constants (GHz): 1.692, 0.245, 0.215

24
CC(=O)Oc1c[nH]c2cc([N+](=O)[O-])ccc12
C -1.37 1.07 -1.14
C 2.40 -0.99 0.49
H 0.67 -1.22 1.74
O -1.91 -0.05 1.04
C 2.13 0.30 -1.58
O -3.73 1.03 0.25
C 0.80 0.48 -1.23
H -4.84 0.23 2.42
H -2.28 1.53 -1.47
N -0.20 1.16 -1.87
H -3.25 -0.05 3.18
H -3.98 -1.30 2.19
C -3.87 -0.22 2.30
H 2.57 0.70 -2.48
C -1.11 0.33 -0.01
C 1.07 -0.80 0.83
C 0.26 -0.05 -0.04
H 3.07 -1.56 1.12
O 4.98 -1.31 -0.26
O 4.73 -0.17 -2.08
C 2.89 -0.44 -0.70
C -3.21 0.34 1.08
N 4.31 -0.65 -1.04
H -0.11 1.64 -2.74

**CC(=O)Oc1ccc2c(C#N)c[nH]c2c1, C11H8N2O2**

Harmonic vibrations (cm^-1): 26, 50, 73, 85, 114, 121, 207, 242, 301, 320, 356, 423, 435, 437, 490, 516, 533, 575, 593, 623, 627, 640, 702, 760, 778, 821, 832, 836, 856, 923, 965, 971, 1031, 1070, 1075, 1116, 1149, 1172, 1249, 1266, 1274, 1324, 1355, 1375, 1409, 1437, 1480, 1487, 1491, 1540, 1582, 1633, 1678, 1822, 2280, 3068, 3143, 3184, 3198, 3215, 3224, 3272, 3686
Zero-point energy: 106.5 kcal/mol
Entropy at 298.15 K (vibrations below 60 cm^-1 counted as 60): 475.7 J/(mol K)
Rotational constants (GHz): 1.830, 0.303, 0.269

23
CC(=O)Oc1ccc2c(C#N)c[nH]c2c1
O -0.84 1.44 -2.65
H -1.87 1.53 2.32
C -0.42 0.38 1.28
O -0.44 -0.75 -2.19
N -1.00 1.03 2.35
N 2.90 -0.42 4.65
C 1.16 -1.03 -0.47
H -1.47 0.60 -4.99
C -1.16 -0.22 -4.36
H -0.45 1.37 4.38
H -1.82 0.66 -0.36
C 1.60 -0.88 0.83
H 1.74 -1.57 -1.20
C 0.80 -0.16 1.72
C 0.93 0.20 3.11
C -0.06 -0.48 -0.88
C -0.19 0.92 3.44
C -0.88 0.23 -0.03
H 2.54 -1.31 1.14
C 2.00 -0.13 3.97
C -0.81 0.29 -3.00
H -0.30 -0.73 -4.79
H -1.96 -0.96 -4.27

**CC(=O)Oc1ccc2c(C(=O)O)c[nH]c2c1, C11H9NO4**

Harmonic vibrations (cm^-1): 25, 48, 66, 81, 88, 120, 134, 216, 250, 281, 318, 365, 384, 437, 446, 462, 500, 550, 557, 594, 617, 630, 639, 666, 717, 752, 779, 787, 828, 841, 854, 861, 925, 970, 977, 1028, 1032, 1070, 1114, 1136, 1163, 1183, 1253, 1257, 1270, 1313, 1342, 1370, 1409, 1410, 1461, 1480, 1487, 1487, 1540, 1583, 1633, 1678, 1790, 1819, 3067, 3142, 3183, 3205, 3222, 3224, 3273, 3680, 3784
Zero-point energy: 117.0 kcal/mol
Entropy at 298.15 K (vibrations below 60 cm^-1 counted as 60): 497.7 J/(mol K)
Rotational constants (GHz): 1.649, 0.250, 0.224

25
CC(=O)Oc1ccc2c(C(=O)O)c[nH]c2c1
C 0.90 4.71 -1.25
O -0.96 3.18 -1.21
C -0.03 0.45 -1.08
O 1.08 2.51 -0.47
C 0.20 3.41 -0.99
C 0.62 -0.51 1.53
C 0.63 1.23 -0.15
O 0.04 -3.34 2.86
H -0.95 -5.31 2.35
C -0.57 -2.68 0.67
H 1.30 5.10 -0.32
H -1.64 -3.83 -0.88
C -1.15 -2.93 -0.54
H 1.73 4.54 -1.92
C -0.06 -1.33 0.62
N -1.03 -1.83 -1.34
C -0.37 -0.84 -0.66
H -0.29 0.83 -2.06
C -0.48 -3.59 1.80
H 0.20 5.42 -1.68
H 1.48 1.44 1.80
H 0.87 -0.87 2.51
C 0.95 0.77 1.13
H -1.39 -1.76 -2.27
O -1.06 -4.79 1.54